# Enthalpies of homolysis (calculated, isolated molecules, 298.15 K, machine-learned potential, ±0.5 kcal/mol)

## O=P(O)(O)Oc1ccco1

bond	radicals formed	enthalpy of homolysis (kcal/mol)
O-P	O=[P](O)O + [O]c1ccco1	69.7
O-H	[O]P(=O)(O)Oc1ccco1 + [H]	94.2
C-O	[O]P(=O)(O)O + [c]1ccco1	111.6
C-H	O=P(O)(O)Oc1c[c]co1 + [H]	119.9
C-H	O=P(O)(O)Oc1cc[c]o1 + [H]	120.8
C-H	O=P(O)(O)Oc1[c]cco1 + [H]	122.4
O-P	O=[P](O)Oc1ccco1 + [OH]	123.0

## Cc1ccc(-c2cccc(C)c2)cc1

bond	radicals formed	enthalpy of homolysis (kcal/mol)
C-H	[CH2]c1ccc(-c2cccc(C)c2)cc1 + [H]	88.8
C-H	[CH2]c1cccc(-c2ccc(C)cc2)c1 + [H]	89.6
C-C	Cc1ccc(-c2c[c]ccc2)cc1 + [CH3]	103.1
C-C	[CH3] + Cc1cccc(-c2cc[c]cc2)c1	103.4
C-H	Cc1[c]c(-c2ccc(C)cc2)ccc1 + [H]	112.3
C-H	Cc1c[c]c(-c2cccc(C)c2)cc1 + [H]	112.4
C-H	Cc1[c]cc(-c2cccc(C)c2)cc1 + [H]	112.4
C-H	Cc1ccc(-c2c[c]cc(C)c2)cc1 + [H]	112.4
C-H	Cc1ccc(-c2[c]ccc(C)c2)cc1 + [H]	112.8
C-H	Cc1[c]ccc(-c2ccc(C)cc2)c1 + [H]	112.8
C-C	Cc1cc[c]cc1 + Cc1c[c]ccc1	118.1

## COCC1C=CC(Cl)C=C1

bond	radicals formed	enthalpy of homolysis (kcal/mol)
C-Cl	COCC1C=C[CH]C=C1 + [Cl]	61.0
C-C	[CH2]OC + ClC1C=C[CH]C=C1	61.3
C-H	COC[C]1C=CC(Cl)C=C1 + [H]	74.3
C-H	COCC1C=C[C](Cl)C=C1 + [H]	75.6
C-O	[CH3] + [O]CC1C=CC(Cl)C=C1	83.9
C-O	C[O] + [CH2]C1C=CC(Cl)C=C1	87.0
C-H	CO[CH]C1C=CC(Cl)C=C1 + [H]	95.4
C-H	[CH2]OCC1C=CC(Cl)C=C1 + [H]	96.6
C-H	COCC1[C]=CC(Cl)C=C1 + [H]	110.2
C-H	COCC1C=[C]C(Cl)C=C1 + [H]	111.6

## C=CCCC(N)CC

bond	radicals formed	enthalpy of homolysis (kcal/mol)
C-C	[CH2]C=C + [CH2]C(N)CC	75.0
C-C	C=CCC[CH]N + [CH2]C	82.0
C-C	[CH2]CC=C + CC[CH]N	83.1
C-H	C=C[CH]CC(N)CC + [H]	85.6
C-N	C=CCC[CH]CC + [NH2]	86.0
C-C	[CH2]C(N)CCC=C + [CH3]	89.7
C-H	C=CCC[C](N)CC + [H]	91.5
C-H	C=CCCC(N)[CH]C + [H]	99.3
C-H	C=CC[CH]C(N)CC + [H]	100.0
C-C	[CH]=C + [CH2]CC(N)CC	100.0
N-H	C=CCCC([NH])CC + [H]	100.3
C-H	[CH2]CC(N)CCC=C + [H]	100.6
C-H	C=[C]CCC(N)CC + [H]	107.7
C-H	[CH]=CCCC(N)CC + [H]	110.9

## C=Cc1cscc1N(C)C

bond	radicals formed	enthalpy of homolysis (kcal/mol)
C-N	C=Cc1cscc1[N]C + [CH3]	67.7
C-H	[CH2]N(C)c1cscc1C=C + [H]	92.5
C-N	C=Cc1[c]csc1 + C[N]C	95.5
C-H	C=[C]c1cscc1N(C)C + [H]	103.4
C-H	[CH]=Cc1cscc1N(C)C + [H]	112.0
C-C	[CH]=C + CN(C)c1[c]csc1	117.3
C-H	C=Cc1[c]scc1N(C)C + [H]	117.3
C-H	C=Cc1cs[c]c1N(C)C + [H]	117.8

## CC(=O)OCC(CF)C(=O)O

bond	radicals formed	enthalpy of homolysis (kcal/mol)
C-C	[CH2]OC(C)=O + O=C(O)[CH]CF	83.9
C-C	CC(=O)OC[CH]C(=O)O + [CH2]F	86.1
C-O	CC([O])=O + [CH2]C(CF)C(=O)O	89.5
C-C	CC(=O)OC[CH]CF + O=[C]O	92.4
C-H	CC(=O)OC[C](CF)C(=O)O + [H]	94.6
C-C	[CH3] + O=[C]OCC(CF)C(=O)O	95.1
C-H	[CH2]C(=O)OCC(CF)C(=O)O + [H]	98.7
C-H	CC(=O)O[CH]C(CF)C(=O)O + [H]	99.4
C-O	C[C]=O + [O]CC(CF)C(=O)O	99.8
C-H	CC(=O)OCC([CH]F)C(=O)O + [H]	100.7
C-O	CC(=O)OCC([C]=O)CF + [OH]	109.8
O-H	CC(=O)OCC(CF)C([O])=O + [H]	111.1
C-F	[CH2]C(COC(C)=O)C(=O)O + [F]	112.9

## CC(C)(Cl)CC#N

bond	radicals formed	enthalpy of homolysis (kcal/mol)
C-C	C[C](C)Cl + [CH2]C#N	80.2
C-Cl	C[C](C)CC#N + [Cl]	84.7
C-C	[CH3] + C[C](Cl)CC#N	89.4
C-H	CC(C)(Cl)[CH]C#N + [H]	94.3
C-H	[CH2]C(C)(Cl)CC#N + [H]	102.3
C-C	[CH2]C(C)(C)Cl + [C]#N	120.0

## [SiH3]CC=COc1ccccc1

bond	radicals formed	enthalpy of homolysis (kcal/mol)
C-Si	[SiH3] + [CH2]C=COc1ccccc1	71.5
C-O	[O]C=CC[SiH3] + [c]1ccccc1	74.7
C-O	[CH]=CC[SiH3] + [O]c1ccccc1	80.4
C-H	[SiH3][CH]C=COc1ccccc1 + [H]	85.3
Si-H	[SiH2]CC=COc1ccccc1 + [H]	91.9
C-C	[CH2][SiH3] + [CH]=COc1ccccc1	102.5
C-H	[SiH3]CC=[C]Oc1ccccc1 + [H]	109.4
C-H	[SiH3]C[C]=COc1ccccc1 + [H]	109.8
C-H	[SiH3]CC=COc1c[c]ccc1 + [H]	112.7
C-H	[SiH3]CC=COc1cc[c]cc1 + [H]	113.6
C-H	[SiH3]CC=COc1[c]cccc1 + [H]	114.5